## Calculated conformers (gas phase, atoms numbered as in the SMILES, hydrogens last, from a machine-learned potential, ±0.4 kJ/mol)

### N#CC[C@@H](Oc1ccccc1)c1ccccc1

conformer	shape	energy above the lowest (kJ/mol)
1	C2-C3-C4-O5 64°; C3-C4-O5-C6 -165°; C4-O5-C6-C7 175°; C3-C4-C12-C13 88°	0.00
2	C2-C3-C4-O5 -62°; C3-C4-O5-C6 -167°; C4-O5-C6-C7 179°; C3-C4-C12-C13 90°	0.77
3	C2-C3-C4-O5 172°; C3-C4-O5-C6 -76°; C4-O5-C6-C7 -4°; C3-C4-C12-C13 -82°	5.66
4	C2-C3-C4-O5 65°; C3-C4-O5-C6 -155°; C4-O5-C6-C7 -105°; C3-C4-C12-C13 101°	6.97

### N#CC[C@@H](c1ccccc1)C1CC1

conformer	shape	energy above the lowest (kJ/mol)
1	C2-C3-C4-C5 -69°; C3-C4-C5-C6 78°; C3-C4-C11-C12 153°	0.00
2	C2-C3-C4-C5 173°; C3-C4-C5-C6 61°; C3-C4-C11-C12 87°	0.60
3	C2-C3-C4-C5 171°; C3-C4-C5-C6 39°; C3-C4-C11-C12 -84°	2.04
4	C2-C3-C4-C5 -77°; C3-C4-C5-C6 -137°; C3-C4-C11-C12 -91°	5.50
5	C2-C3-C4-C5 67°; C3-C4-C5-C6 82°; C3-C4-C11-C12 -26°	8.20

### N#Cc1ccc([C@@H](Br)c2ccccc2)cc1

conformer	shape	energy above the lowest (kJ/mol)
1	C5-C6-C7-Br8 82°; C6-C7-C9-C10 -84°	0.00
2	C5-C6-C7-Br8 92°; C6-C7-C9-C10 79°	0.47
3	C5-C6-C7-Br8 152°; C6-C7-C9-C10 133°	0.77
4	C5-C6-C7-Br8 127°; C6-C7-C9-C10 177°	1.48

### N#Cc1ccc([C@@H](C#N)c2ccccc2)cc1

conformer	shape	energy above the lowest (kJ/mol)
1	C5-C6-C7-C8 -31°; C6-C7-C10-C11 93°	0.00
2	C5-C6-C7-C8 107°; C6-C7-C10-C11 -108°	0.05